**Vibrations (calculated, gas phase, harmonic)**

C=CCC(=O)N(C)CC(=O)O, C7H11NO3

Frequencies (harmonic, cm-1): 48, 66, 75, 90, 118, 145, 191, 217, 291, 314, 370, 432, 473, 495, 560, 594, 600, 707, 758, 826, 874, 899, 933, 952, 968, 981, 1020, 1046, 1089, 1141, 1158, 1187, 1245, 1290, 1325, 1327, 1364, 1375, 1445, 1456, 1463, 1474, 1484, 1500, 1511, 1552, 1673, 1693, 1833, 3043, 3053, 3078, 3104, 3106, 3145, 3154, 3164, 3188, 3240, 3422
Zero-point energy: 4.918 eV
Entropy at 298.15 K (vibrations below 60 cm^-1 counted as 60): 449.4 J/(mol K)
Rotational constants (GHz): 1.748, 0.764, 0.738

C=CCC(=O)N(C)CCO, C7H13NO2

Frequencies (harmonic, cm-1): 43, 68, 79, 110, 126, 147, 185, 220, 308, 324, 392, 424, 451, 478, 560, 575, 637, 713, 795, 881, 908, 936, 939, 963, 1025, 1056, 1077, 1112, 1129, 1149, 1169, 1208, 1259, 1287, 1304, 1323, 1331, 1380, 1405, 1449, 1458, 1458, 1478, 1482, 1491, 1514, 1524, 1540, 1685, 1701, 3006, 3029, 3059, 3062, 3066, 3110, 3120, 3127, 3141, 3155, 3161, 3237, 3742
Zero-point energy: 5.410 eV
Entropy at 298.15 K (vibrations below 60 cm^-1 counted as 60): 442.7 J/(mol K)
Rotational constants (GHz): 2.624, 0.782, 0.681

C=CCC(=O)N(C)CCc1ccccc1, C13H17NO

Frequencies (harmonic, cm-1): 44, 48, 60, 66, 86, 87, 104, 147, 186, 207, 266, 311, 352, 377, 412, 428, 437, 488, 505, 556, 575, 595, 628, 650, 713, 767, 778, 811, 860, 913, 929, 932, 944, 959, 963, 988, 1000, 1007, 1016, 1019, 1050, 1055, 1099, 1121, 1140, 1150, 1173, 1192, 1200, 1234, 1255, 1261, 1314, 1320, 1333, 1335, 1362, 1368, 1396, 1438, 1451, 1466, 1474, 1487, 1489, 1496, 1507, 1531, 1534, 1631, 1653, 1697, 1716, 3021, 3024, 3039, 3048, 3091, 3095, 3101, 3129, 3139, 3158, 3166, 3176, 3184, 3186, 3198, 3208, 3235
Zero-point energy: 7.460 eV
Entropy at 298.15 K (vibrations below 60 cm^-1 counted as 60): 518.4 J/(mol K)
Rotational constants (GHz): 0.731, 0.577, 0.405

C=CCC(=O)N(C)CN(C)C, C8H16N2O

Frequencies (harmonic, cm-1): 44, 56, 68, 79, 102, 133, 155, 222, 248, 259, 292, 325, 354, 372, 401, 441, 450, 565, 578, 636, 728, 839, 871, 922, 936, 963, 994, 1027, 1050, 1063, 1072, 1107, 1124, 1148, 1162, 1194, 1224, 1260, 1295, 1302, 1310, 1322, 1348, 1416, 1443, 1444, 1457, 1471, 1482, 1486, 1492, 1496, 1505, 1508, 1510, 1519, 1534, 1688, 1725, 2949, 2967, 3020, 3040, 3066, 3074, 3077, 3086, 3117, 3120, 3125, 3131, 3141, 3151, 3163, 3236
Zero-point energy: 6.489 eV
Entropy at 298.15 K (vibrations below 60 cm^-1 counted as 60): 476.3 J/(mol K)
Rotational constants (GHz): 2.410, 0.567, 0.515

C=CCC(=O)N(C)COC, C7H13NO2

Frequencies (harmonic, cm-1): 44, 62, 79, 98, 112, 136, 167, 218, 234, 303, 337, 393, 423, 462, 571, 588, 640, 724, 831, 921, 938, 948, 963, 992, 1027, 1069, 1108, 1142, 1152, 1178, 1185, 1222, 1256, 1293, 1304, 1322, 1347, 1422, 1438, 1457, 1478, 1484, 1485, 1498, 1501, 1509, 1516, 1535, 1689, 1729, 3017, 3038, 3065, 3072, 3081, 3116, 3119, 3134, 3140, 3148, 3151, 3163, 3236
Zero-point energy: 5.394 eV
Entropy at 298.15 K (vibrations below 60 cm^-1 counted as 60): 450.6 J/(mol K)
Rotational constants (GHz): 2.645, 0.762, 0.667

C=CCC(=O)N(C)COc1ccccc1, C12H15NO2

Frequencies (harmonic, cm-1): 30, 48, 72, 87, 104, 129, 136, 178, 188, 210, 251, 334, 343, 403, 423, 453, 477, 516, 532, 559, 588, 608, 627, 708, 751, 769, 794, 814, 851, 922, 928, 953, 969, 987, 998, 1003, 1015, 1023, 1044, 1069, 1078, 1088, 1111, 1154, 1158, 1170, 1203, 1232, 1249, 1285, 1315, 1326, 1341, 1366, 1367, 1420, 1439, 1460, 1479, 1488, 1493, 1520, 1526, 1529, 1537, 1640, 1650, 1692, 1724, 3030, 3044, 3074, 3102, 3121, 3144, 3152, 3157, 3163, 3183, 3190, 3201, 3205, 3212, 3239
Zero-point energy: 6.829 eV
Entropy at 298.15 K (vibrations below 60 cm^-1 counted as 60): 502.8 J/(mol K)
Rotational constants (GHz): 0.959, 0.435, 0.378